# Bond strengths, computed (isolated molecules, 298.15 K, machine-learned potential, ±2 kJ/mol)

## CC(=O)Oc1ccnc(C)n1

bond	radicals formed	bond dissociation enthalpy (kJ/mol)
C-C	[CH3] + Cc1nccc(O[C]=O)n1	386
C-O	C[C]=O + Cc1nccc([O])n1	356
C-O	CC([O])=O + Cc1n[c]ccn1	409
C-C	CC(=O)Oc1ccn[c]n1 + [CH3]	432
C-H	[CH2]C(=O)Oc1ccnc(C)n1 + [H]	412
C-H	CC(=O)Oc1[c]cnc(C)n1 + [H]	480
C-H	CC(=O)Oc1c[c]nc(C)n1 + [H]	449
C-H	[CH2]c1nccc(OC(C)=O)n1 + [H]	387

## CC(=O)Oc1ccnc(C=O)n1

bond	radicals formed	bond dissociation enthalpy (kJ/mol)
C-C	[CH3] + O=[C]Oc1ccnc(C=O)n1	390
C-O	C[C]=O + [O]c1ccnc(C=O)n1	363
C-O	CC([O])=O + O=Cc1n[c]ccn1	412
C-C	CC(=O)Oc1ccn[c]n1 + [CH]=O	384
C-H	[CH2]C(=O)Oc1ccnc(C=O)n1 + [H]	412
C-H	CC(=O)Oc1[c]cnc(C=O)n1 + [H]	480
C-H	CC(=O)Oc1c[c]nc(C=O)n1 + [H]	454
C-H	CC(=O)Oc1ccnc([C]=O)n1 + [H]	384

## CC(=O)Oc1ccnc(CCO)n1

bond	radicals formed	bond dissociation enthalpy (kJ/mol)
C-C	[CH3] + O=[C]Oc1ccnc(CCO)n1	388
C-O	C[C]=O + [O]c1ccnc(CCO)n1	356
C-O	CC([O])=O + OCCc1n[c]ccn1	410
C-C	CC(=O)Oc1ccn[c]n1 + [CH2]CO	441
C-C	[CH2]c1nccc(OC(C)=O)n1 + [CH2]O	333
C-O	[CH2]Cc1nccc(OC(C)=O)n1 + [OH]	408
C-H	[CH2]C(=O)Oc1ccnc(CCO)n1 + [H]	412
C-H	CC(=O)Oc1[c]cnc(CCO)n1 + [H]	481
C-H	CC(=O)Oc1c[c]nc(CCO)n1 + [H]	448
C-H	CC(=O)Oc1ccnc([CH]CO)n1 + [H]	381
C-H	CC(=O)Oc1ccnc(C[CH]O)n1 + [H]	395
O-H	CC(=O)Oc1ccnc(CC[O])n1 + [H]	450

## CC(=O)Oc1ccnc(P(C)C)n1

bond	radicals formed	bond dissociation enthalpy (kJ/mol)
C-C	[CH3] + CP(C)c1nccc(O[C]=O)n1	386
C-O	C[C]=O + CP(C)c1nccc([O])n1	355
C-O	CC([O])=O + CP(C)c1n[c]ccn1	409
C-P	CC(=O)Oc1ccn[c]n1 + C[P]C	348
C-P	C[P]c1nccc(OC(C)=O)n1 + [CH3]	304
C-H	[CH2]C(=O)Oc1ccnc(P(C)C)n1 + [H]	412
C-H	CC(=O)Oc1[c]cnc(P(C)C)n1 + [H]	479
C-H	CC(=O)Oc1c[c]nc(P(C)C)n1 + [H]	449
C-H	[CH2]P(C)c1nccc(OC(C)=O)n1 + [H]	410

## CC(=O)Oc1ccncn1

bond	radicals formed	bond dissociation enthalpy (kJ/mol)
C-C	[CH3] + O=[C]Oc1ccncn1	388
C-O	C[C]=O + [O]c1ccncn1	360
C-O	CC([O])=O + [c]1ccncn1	410
C-H	[CH2]C(=O)Oc1ccncn1 + [H]	412
C-H	CC(=O)Oc1[c]cncn1 + [H]	479
C-H	CC(=O)Oc1c[c]ncn1 + [H]	452
C-H	CC(=O)Oc1ccn[c]n1 + [H]	457

## CC(=O)Oc1nccc(Br)n1

bond	radicals formed	bond dissociation enthalpy (kJ/mol)
C-C	[CH3] + O=[C]Oc1nccc(Br)n1	392
C-O	C[C]=O + [O]c1nccc(Br)n1	362
C-O	CC([O])=O + Brc1ccn[c]n1	423
C-Br	CC(=O)Oc1n[c]ccn1 + [Br]	323
C-H	[CH2]C(=O)Oc1nccc(Br)n1 + [H]	414
C-H	CC(=O)Oc1n[c]cc(Br)n1 + [H]	453
C-H	CC(=O)Oc1nc[c]c(Br)n1 + [H]	488